A relaxed molecule: calculated positions (Å); atoms in the order of the SMILES, hydrogens last

**N#CCCO/C=C\CN**

19
N#CCCO/C=C\CN
N 2.257 1.188 -0.536
C 1.770 0.272 -1.044
C 1.131 -0.894 -1.652
C -0.302 -0.588 -2.087
O -1.049 0.017 -1.056
C -1.209 -0.788 0.045
C -1.099 -0.320 1.286
C -0.730 1.086 1.641
N 0.469 1.079 2.486
H 1.138 -1.697 -0.914
H 1.718 -1.222 -2.510
H -0.774 -1.520 -2.414
H -0.307 0.119 -2.911
H -1.465 -1.821 -0.172
H -1.278 -1.010 2.100
H -0.621 1.676 0.729
H -1.541 1.524 2.224
H 1.280 0.901 1.905
H 0.608 2.000 2.881

C6=C7 Z: O5 and C8 on the same side